## Bonds broken and formed, calculated (isolated molecules, 298.15 K, bond dissociation enthalpies in kcal/mol, ±0.5 kcal/mol)

COCNC[N+](=O)[O-] + water, O → COCO + NC[N+](=O)[O-]
Broken: C-N in COCNC[N+](=O)[O-] 87.0, O-H in water, O 118.6
Formed: C-O in COCO 97.7, N-H in NC[N+](=O)[O-] 101.5
ΔH = 205.6 - 199.2 = 6.4 kcal/mol